Computed enthalpies of homolysis of O=C1CC1C1CO1 (gas phase, 298.15 K, some bonds left out, ±1.8 kJ/mol)

bond,radicals formed,enthalpy of homolysis (kJ/mol)
C-H,O=C1C[C]1C1CO1 + [H],404
C-H,O=C1CC1[C]1CO1 + [H],423
C-H,O=C1CC1C1[CH]O1 + [H],433